## Geometry of C[Si](C)(C)[C@@H]1C[C@@H](C#N)[C@H]2S[C@@H](/N=N/c3cocn3)C[C@]21N, C14H21N5OSSi (computed, isolated molecules, Å, at the energy minimum)

43
C[Si](C)(C)[C@@H]1C[C@@H](C#N)[C@H]2S[C@@H](/N=N/c3cocn3)C[C@]21N C14H21N5OSSi
H -0.556 -0.171 4.502
H 0.925 0.756 -3.121
C -2.982 -1.588 -4.202
C 0.116 0.794 1.411
C -2.086 -0.736 -4.766
H 3.049 -0.741 2.317
C -0.347 -1.500 0.623
H 0.560 0.882 5.359
C 2.234 2.315 3.104
O -3.896 -1.897 -5.162
H -0.031 -2.264 1.334
H -1.053 0.943 -0.915
C 0.925 -0.936 -0.077
H -0.365 1.780 1.424
N -0.945 -0.192 -2.971
H 2.180 2.140 0.096
H 2.690 0.847 -0.753
C 0.314 0.250 -2.374
H 2.773 -0.780 4.060
H 1.649 3.208 2.880
H -1.310 -0.598 2.373
Si 1.195 0.767 2.976
C 0.007 0.760 4.426
N -2.126 -2.624 -0.933
H -3.072 -2.051 -3.237
H 2.613 2.423 4.122
H 1.703 -1.677 2.994
C -0.974 -0.298 1.382
N -2.420 -0.507 -6.089
H 3.084 2.279 2.426
S 1.199 -1.252 -1.828
H -0.711 1.579 4.360
H 0.184 2.136 -1.296
H -1.856 0.045 0.843
H 1.803 -1.307 0.447
C 0.850 0.590 0.077
C 2.278 -0.753 3.088
C -1.319 -2.136 -0.264
C -3.490 -1.204 -6.253
N 2.207 1.127 0.095
H -4.089 -1.304 -7.140
C 0.010 1.074 -1.120
N -0.918 -0.177 -4.218

Rotational constants (GHz): 0.632, 0.117, 0.111